## Computed isomers (gas phase, 298.15 K)

### C10H12N2O2S (±3 kJ/mol)

isomer: enthalpy above the lowest of these (kJ/mol)
- CSc1cc(CC(N)=O)c(C(C)=O)cn1: 0
- CS(=O)(=O)c1c[nH]c2cc(CN)ccc12: 85
- O=C(Cc1ccncn1)[C@@H]1COCSC1: 138
- C[S@@](=O)CC(=O)/N=C/c1ccc(N)cc1: 146
- C=Cc1cccc(S(=O)(=O)NC2CC2)n1: 247

### C13H15F3OS (±3 kJ/mol)

- CC(C)CSC(=O)Cc1ccc(C(F)(F)F)cc1: 0
- CC(C)COC(=S)Cc1ccc(C(F)(F)F)cc1: 53
- CC(C)CC(=S)OCc1ccc(C(F)(F)F)cc1: 60

### C4H7BO4 (±1.7 kJ/mol)

- C/C(=C/C(=O)O)B(O)O: 0
- O=C(O)/C=C\CB(O)O: 6
- O=C(O)C/C=C\B(O)O: 18
- O=C(/C=C\O)CB(O)O: 31
- CC(=O)C(=O)CB(O)O: 35
- CC(=O)O/C=C\B(O)O: 42
- COC(=O)/C=C\B(O)O: 51
- C=CC(=O)OCB(O)O: 70
- O=CC/C(O)=C/B(O)O: 75
- O=C[C@@H](O)/C=C\B(O)O: 124
- O=C/C=C/OCB(O)O: 139
- O=CCO/C=C/B(O)O: 151

### C3H6N2O2 (±0.7 kJ/mol)

- NC/C=C/[N+](=O)[O-]: 0
- NC/C=C\[N+](=O)[O-]: 10